Electron affinities of radicals, calculated (gas phase, 298.15 K, machine-learned potential, ±2 kJ/mol)

radical: anion | electron affinity (kJ/mol)
- CC[CH]C(=O)CC#N: CC[CH-]C(=O)CC#N | 221.3
- CCCC(=O)[CH]C#N: CCCC(=O)[CH-]C#N | 276.5
- CC[CH]C(=O)CC(N)=O: CC[CH-]C(=O)CC(N)=O | 227.6
- CCCC(=O)[CH]C(N)=O: CCCC(=O)[CH-]C(N)=O | 274.3
- CCCC(=O)CC([NH])=O: CCCC(=O)CC([NH-])=O | 309.8
- CC[CH]C(=O)CC1CC1: CC[CH-]C(=O)CC1CC1 | 170.7
- CCCC(=O)[CH]C1CC1: CCCC(=O)[CH-]C1CC1 | 157.9